**Calculated reaction energies (isolated molecules, 298.15 K, machine-learned potential, ±0.03 eV)**

{"reaction": "CC(C)(C)CCOC1CCCC1C=O + ClCl (chlorine) ⇌ CC(C)(C)C(Cl)COC1CCCC1C=O + Cl (hydrogen chloride)", "type": "chlorination of a saturated carbon", "reaction_enthalpy_ev": -1.282}
{"reaction": "CC(C)(C)CCOC1CCCC1C=O + O (water) ⇌ CC(C)(C)CCOC1CCCC1C(O)O", "type": "hydration of the carbonyl group", "reaction_enthalpy_ev": -0.297}
{"reaction": "CC(C)(C)CCOC1CCCC1C=O + NO (hydroxylamine) ⇌ CC(C)(C)CCOC1CCCC1C=NO + O (water)", "type": "oxime formation", "reaction_enthalpy_ev": -0.511}
{"reaction": "CC(C)(C)CCOC1CCCC1C=O + ClCl (chlorine) ⇌ CC(C)(C)CCOC1CCC(Cl)C1C=O + Cl (hydrogen chloride)", "type": "chlorination of a saturated carbon", "reaction_enthalpy_ev": -1.303}
{"reaction": "CC(C)CNS(=O)(=O)c1cccc(N(C)C)c1 + ClCl (chlorine) ⇌ CN(C)c1cccc(S(=O)(=O)NCC(C)(C)Cl)c1 + Cl (hydrogen chloride)", "type": "chlorination of a saturated carbon", "reaction_enthalpy_ev": -1.486}
{"reaction": "CC(C)CNS(=O)(=O)c1cccc(N(C)C)c1 + O[N+](=O)[O-] (nitric acid) ⇌ CC(C)CNS(=O)(=O)c1cccc(N(C)C)c1[N+](=O)[O-] + O (water)", "type": "nitration of the aromatic ring with nitric acid", "reaction_enthalpy_ev": -0.927}
{"reaction": "CC(C)CNS(=O)(=O)c1cccc(N(C)C)c1 + ClCl (chlorine) ⇌ CC(C)C(Cl)NS(=O)(=O)c1cccc(N(C)C)c1 + Cl (hydrogen chloride)", "type": "chlorination of a saturated carbon", "reaction_enthalpy_ev": -1.406}
{"reaction": "CC(C)CNS(=O)(=O)c1cccc(N(C)C)c1 + O[N+](=O)[O-] (nitric acid) ⇌ CC(C)CNS(=O)(=O)c1cc(N(C)C)cc([N+](=O)[O-])c1 + O (water)", "type": "nitration of the aromatic ring with nitric acid", "reaction_enthalpy_ev": -1.294}
{"reaction": "OCC1CCC(CO)CC1 ⇌ C=C1CCC(CO)CC1 + O (water)", "type": "loss of water", "reaction_enthalpy_ev": 0.289}
{"reaction": "OCC1CCC(CO)CC1 + C (methane) ⇌ CC1CCC(CO)CC1 + CO (methanol)", "type": "exchange of groups with methane", "reaction_enthalpy_ev": 0.227}
{"reaction": "OCC1CCC(CO)CC1 ⇌ O=CC1CCC(CO)CC1 + [H][H] (hydrogen)", "type": "loss of hydrogen from the alcohol", "reaction_enthalpy_ev": 0.721}
{"reaction": "OCC1CCC(CO)CC1 + ClCl (chlorine) ⇌ OCC1CCC(Cl)(CO)CC1 + Cl (hydrogen chloride)", "type": "chlorination of a saturated carbon", "reaction_enthalpy_ev": -1.528}
{"reaction": "CSCNC(=O)C(N)C=O + CO (methanol) ⇌ COC(O)C(N)C(=O)NCSC", "type": "addition of methanol to the carbonyl group", "reaction_enthalpy_ev": -0.702}
{"reaction": "CSCNC(=O)C(N)C=O + O (water) ⇌ CSCNC(=O)C(N)C(O)O", "type": "hydration of the carbonyl group", "reaction_enthalpy_ev": -0.482}
{"reaction": "CSCNC(=O)C(N)C=O + C#N (hydrogen cyanide) ⇌ CSCNC(=O)C(N)C(O)C#N", "type": "addition of hydrogen cyanide to the carbonyl group", "reaction_enthalpy_ev": -0.557}
{"reaction": "CSCNC(=O)C(N)C=O + C (methane) ⇌ CC=O (acetaldehyde) + CSCNC(=O)CN", "type": "exchange of groups with methane", "reaction_enthalpy_ev": 0.255}
{"reaction": "CSc1ccc2cccc(-c3ccccc3)c2c1 + O[N+](=O)[O-] (nitric acid) ⇌ CSc1cc2c(-c3ccccc3)cccc2cc1[N+](=O)[O-] + O (water)", "type": "nitration of the aromatic ring with nitric acid", "reaction_enthalpy_ev": -1.057}
{"reaction": "CSc1ccc2cccc(-c3ccccc3)c2c1 + ClCl (chlorine) ⇌ ClCSc1ccc2cccc(-c3ccccc3)c2c1 + Cl (hydrogen chloride)", "type": "chlorination of a saturated carbon", "reaction_enthalpy_ev": -1.135}
{"reaction": "CSc1ccc2cccc(-c3ccccc3)c2c1 + ClCl (chlorine) ⇌ CSc1ccc2cccc(-c3ccc(Cl)cc3)c2c1 + Cl (hydrogen chloride)", "type": "chlorination of the aromatic ring", "reaction_enthalpy_ev": -1.275}
{"reaction": "CSc1ccc2cccc(-c3ccccc3)c2c1 + ClCl (chlorine) ⇌ CSc1cc(Cl)c2cccc(-c3ccccc3)c2c1 + Cl (hydrogen chloride)", "type": "chlorination of the aromatic ring", "reaction_enthalpy_ev": -1.257}
{"reaction": "C=CC(OC(=O)CF)C(=O)O + BrBr (bromine) ⇌ O=C(CF)OC(C(=O)O)C(Br)CBr", "type": "addition of bromine to the C=C bond", "reaction_enthalpy_ev": -1.155}
{"reaction": "C=CC(OC(=O)CF)C(=O)O + O (water) ⇌ C=CC(O)C(=O)O + O=C(O)CF", "type": "hydrolysis of the C(=O)-O bond", "reaction_enthalpy_ev": 0.023}
{"reaction": "C=CC(OC(=O)CF)C(=O)O + Cl (hydrogen chloride) ⇌ O=C(CF)OC(CCCl)C(=O)O", "type": "addition of hydrogen chloride to the C=C bond", "reaction_enthalpy_ev": -0.726}
{"reaction": "C=CC(OC(=O)CF)C(=O)O + Br (hydrogen bromide) ⇌ CC(Br)C(OC(=O)CF)C(=O)O", "type": "addition of hydrogen bromide to the C=C bond", "reaction_enthalpy_ev": -0.818}